Computed tautomeric equilibria (isolated molecules, 298.15 K, ±0.6 kcal/mol):

| tautomer A | tautomer B | ΔH (A to B) (kcal/mol) | ΔG (A to B) (kcal/mol) |
| --- | --- | --- | --- |
| O=C(C=CCCc1ccccc1)CCO | OCC=C(O)C=CCCc1ccccc1 | 10.0 | 9.8 |
| O=C(C=CCCc1ccccc1)CCO | OCC=C(O)CC=CCc1ccccc1 | 12.2 | 12.1 |
| O=C(C=CCCc1ccccc1)CCO | O=C(CC=CCc1ccccc1)CCO | 1.6 | 1.6 |
| O=C(C=CCCc1ccccc1)CCO | OCCC(O)=CC=CCc1ccccc1 | 8.7 | 8.6 |
| O=C(C=CCCc1ccccc1)CCl | OC(=CCl)CC=CCc1ccccc1 | 7.8 | 7.8 |
| O=C(C=CCCc1ccccc1)CCl | OC(C=CCCc1ccccc1)=CCl | 4.8 | 5.1 |
| O=C(C=CCCc1ccccc1)CCl | O=C(CCl)CC=CCc1ccccc1 | 1.6 | 1.4 |
| O=C(C=CCCc1ccccc1)CCl | OC(=CC=CCc1ccccc1)CCl | 5.5 | 5.4 |
| O=C(C=CCCc1ccccc1)CS | OC(=CC=CCc1ccccc1)CS | 6.6 | 6.7 |
| O=C(C=CCCc1ccccc1)CS | OC(C=CCCc1ccccc1)=CS | 4.0 | 4.0 |
| O=C(C=CCCc1ccccc1)CS | OC(C=S)CC=CCc1ccccc1 | 14.0 | 14.0 |
| O=C(C=CCCc1ccccc1)CS | OC(=CS)CC=CCc1ccccc1 | 7.4 | 7.0 |